Conformers, computed (isolated molecules, atoms numbered as in the SMILES, hydrogens last, machine-learned potential, ±0.1 kcal/mol)

C=C(C)C[C@@H](CO)SC:

conformer: shape | energy above the lowest (kcal/mol)
1: C1-C2-C4-C5 128°; C2-C4-C5-C6 -178°; C4-C5-C6-O7 -176°; C5-C6-O7-H20 -48°; C4-C5-S8-C9 -53° | 0.00
2: C1-C2-C4-C5 -110°; C2-C4-C5-C6 64°; C4-C5-C6-O7 62°; C5-C6-O7-H20 49°; C4-C5-S8-C9 168° | 0.45
3: C1-C2-C4-C5 -119°; C2-C4-C5-C6 61°; C4-C5-C6-O7 -178°; C5-C6-O7-H20 -46°; C4-C5-S8-C9 -58° | 0.47
4: C1-C2-C4-C5 -120°; C2-C4-C5-C6 64°; C4-C5-C6-O7 -172°; C5-C6-O7-H20 -52°; C4-C5-S8-C9 84° | 1.03
5: C1-C2-C4-C5 13°; C2-C4-C5-C6 72°; C4-C5-C6-O7 63°; C5-C6-O7-H20 48°; C4-C5-S8-C9 169° | 1.40

CC(C)[C@@H]1CO[C@@H]([N+](=O)[O-])CCO1:

1: C1-C2-C4-C5 -176°; O6-C7-N8-O9 17° | 0.00
2: C1-C2-C4-C5 -68°; O6-C7-N8-O9 17° | 0.58
3: C1-C2-C4-C5 71°; O6-C7-N8-O9 19° | 1.75
4: C1-C2-C4-C5 -55°; O6-C7-N8-O9 0° | 2.31
5: C1-C2-C4-C5 62°; O6-C7-N8-O9 20° | 2.67

CC(=O)NNC(=S)NCO:

1: C1-C2-N4-N5 -16°; C2-N4-N5-C6 93°; N4-N5-C6-S7 -168°; N5-C6-N8-C9 -176°; C6-N8-C9-O10 69° | 0.00
2: C1-C2-N4-N5 -167°; C2-N4-N5-C6 -101°; N4-N5-C6-S7 166°; N5-C6-N8-C9 180°; C6-N8-C9-O10 -70° | 0.75
3: C1-C2-N4-N5 173°; C2-N4-N5-C6 -142°; N4-N5-C6-S7 -8°; N5-C6-N8-C9 173°; C6-N8-C9-O10 -70° | 0.87
4: C1-C2-N4-N5 -174°; C2-N4-N5-C6 151°; N4-N5-C6-S7 4°; N5-C6-N8-C9 -18°; C6-N8-C9-O10 70°; hydrogen bond N5-H···O10 2.14 Å | 1.98

C=C[C@@H]1CC[C@@]1(CN)N(O)C(F)(F)F:

1: C1-C2-C3-C4 -139°; C5-C6-C7-N8 -174°; C6-C7-N8-H25 -156°; C5-C6-N9-O10 159°; C6-N9-O10-H27 51°; hydrogen bond O10-H···N8 1.88 Å | 0.00
2: C1-C2-C3-C4 -129°; C5-C6-C7-N8 71°; C6-C7-N8-H25 -85°; C5-C6-N9-O10 -58°; C6-N9-O10-H27 -50°; hydrogen bond O10-H···N8 1.90 Å | 0.85
3: C1-C2-C3-C4 3°; C5-C6-C7-N8 -174°; C6-C7-N8-H25 90°; C5-C6-N9-O10 148°; C6-N9-O10-H27 74°; hydrogen bond O10-H···N8 1.95 Å | 1.38
4: C1-C2-C3-C4 -140°; C5-C6-C7-N8 68°; C6-C7-N8-H25 -83°; C5-C6-N9-O10 -59°; C6-N9-O10-H27 -50°; hydrogen bond O10-H···N8 1.91 Å | 2.49
5: C1-C2-C3-C4 -7°; C5-C6-C7-N8 67°; C6-C7-N8-H25 162°; C5-C6-N9-O10 -59°; C6-N9-O10-H27 -49°; hydrogen bond O10-H···N8 1.91 Å | 2.70

C[C@@H](OO)C1CC1:

1: C1-C2-O3-O4 -168°; C2-O3-O4-H12 -93°; C1-C2-C5-C6 156° | 0.00
2: C1-C2-O3-O4 -63°; C2-O3-O4-H12 -121°; C1-C2-C5-C6 157° | 0.44
3: C1-C2-O3-O4 -68°; C2-O3-O4-H12 114°; C1-C2-C5-C6 158° | 0.55
4: C1-C2-O3-O4 -173°; C2-O3-O4-H12 124°; C1-C2-C5-C6 155° | 0.64
5: C1-C2-O3-O4 -173°; C2-O3-O4-H12 -103°; C1-C2-C5-C6 20° | 1.51

C#CC[C@@H](Cl)CC[Si](C)(C)C:

1: C2-C3-C4-Cl5 173°; C3-C4-C6-C7 175°; C4-C6-C7-Si8 -178°; C6-C7-Si8-C9 61° | 0.00
2: C2-C3-C4-Cl5 179°; C3-C4-C6-C7 -55°; C4-C6-C7-Si8 -176°; C6-C7-Si8-C9 180° | 0.09
3: C2-C3-C4-Cl5 171°; C3-C4-C6-C7 177°; C4-C6-C7-Si8 -62°; C6-C7-Si8-C9 82° | 0.57
4: C2-C3-C4-Cl5 -67°; C3-C4-C6-C7 173°; C4-C6-C7-Si8 -178°; C6-C7-Si8-C9 179° | 1.01
5: C2-C3-C4-Cl5 64°; C3-C4-C6-C7 175°; C4-C6-C7-Si8 180°; C6-C7-Si8-C9 178° | 1.20